Computed tautomers (isolated molecules, 298.15 K, ±0.02 eV)

tautomer A: tautomer B; ΔH (A to B) (eV); ΔG (A to B) (eV)
- CC(=O)Nc1cc(C#N)cc(S)n1: C=C(O)N=c1cc(C#N)cc(S)[nH]1; 1.576; 1.603
- CC(=O)Nc1cc(C#N)cc(S)n1: CC(=O)Nc1cc(C#N)cc(=S)[nH]1; 0.219; 0.239
- CC(=O)Nc1cc(C#N)cc(S)n1: CC(=O)N=C1C=C(C#N)CC(=S)N1; 0.798; 0.813
- CC(=O)Nc1cc(C#N)cc(S)n1: C=C(O)NC1=NC(=S)CC(C#N)=C1; 1.761; 1.800